## Calculated conformers of Cl[SiH2]Cc1ccco1 (isolated molecules, atoms numbered as in the SMILES, hydrogens last, from a machine-learned potential, ±0.4 kJ/mol)

conformer: shape | relative energy (kJ/mol)
- 1: Cl1-Si2-C3-C4 -179°; Si2-C3-C4-C5 97° | 0.00
- 2: Cl1-Si2-C3-C4 66°; Si2-C3-C4-C5 -104° | 0.71